Isomers, calculated (gas phase, 298.15 K)

**C7H12O2 (±0.19 kcal/mol)**

isomer: relative enthalpy (kcal/mol)
- C=CC[C@@H]1O[C@H]1COC: 0.0
- C=CC[C@@H]1O[C@@H]1COC: 1.1

**C12H22 (±0.2 kcal/mol)**

- CC(C)[C@@H]1CCCC[C@H]1C1CC1: 0.0
- CC(C)[C@@H]1CCCC[C@@H]1C1CC1: 3.9

**C6H15BrSSi (±0.4 kcal/mol)**

- C[Si](C)(C)[C@@H](Br)CCS: 0.0
- CS[C@@H](Br)C[Si](C)(C)C: 1.6

**C14H11NS (±0.3 kcal/mol)**

- C/C(=C/c1cccs1)c1ccc(C#N)cc1: 0.0
- C/C(=C\c1cccs1)c1ccc(C#N)cc1: 0.5

**C9H17NS (±0.5 kcal/mol)**

- C1CC[C@@H]2SCCC[C@H]2NC1: 0.0
- CS[C@@H]1NCC[C@@H]2CCC[C@H]21: 0.4
- C1CC[C@@H]2CNCC[C@H]2SC1: 1.0
- C=C[C@@H](S)C[C@@H](C=C)N(C)C: 40.6

**C14H22N4O (±0.8 kcal/mol)**

- O=C(N[C@@H]1CCCC[C@H]2CCNC[C@H]21)c1cc[nH]n1: 0.0
- CC(=O)N[C@@H]1C[C@@](C#N)(C[C@@]23CC[C@@H]2CCN3)CN1: 12.4
- c1cnc(OCN2CNCC[C@@H]3CCCC[C@@H]32)cn1: 19.0